Isomers (calculated, isolated molecules, 298.15 K)

C11H9NO5 (±1.1 kJ/mol):

isomer: relative enthalpy (kJ/mol)
O=C(O)[C@@H]1C(=O)NC(=O)[C@H]1Oc1ccccc1: 0.0
O=C(O)[C@@H]1C(=O)NC(=O)[C@@H]1Oc1ccccc1: 8.8

C15H25N5O2SSi (±4 kJ/mol):

C[Si](C)(C)c1cc(NC(=O)N[C@@H]2SCCC[C@@H]2NN)cnc1C=O: 0.0
C[Si](C)(C)Nc1nnsc1OCC(=O)[C@@H]1C[C@@]23CCNC[C@@H]2[C@H]3N1: 162.3

C8H9F3NP (±2 kJ/mol):

Nc1ccc([P@@H]CC(F)(F)F)cc1: 0.0
CP(C)c1ccnc(C(F)(F)F)c1: 13.3
C[P@@](CC(F)(F)F)c1cccnc1: 14.3
CP(C)c1ccc(C(F)(F)F)nc1: 15.1
CP(C)c1ncccc1C(F)(F)F: 23.2

C11H15P (±2 kJ/mol):

CP(C)c1ccc2c(c1)CCC2: 0.0
C=C(C)c1ccc(P(C)C)cc1: 57.2
C=C(C)c1cccc(P(C)C)c1: 57.4
CP(C)[C@@H]1C[C@H]1c1ccccc1: 91.1
C=CCC[P@@H]c1ccc(C)cc1: 97.1